Calculated positions (Å), relaxed molecules. Atoms in the order of the SMILES, hydrogens last

atom x y z
N1 1.947 -1.988 0.518
C2 1.568 -1.651 -0.735
O3 1.744 -2.353 -1.710
C4 0.953 -0.264 -0.893
C5 0.006 0.214 0.187
O6 0.180 -0.023 1.367
C7 -1.160 1.043 -0.278
C8 -1.984 1.573 0.870
F9 -3.006 2.357 0.357
H10 1.592 -1.457 1.295
H11 2.286 -2.923 0.656
H12 0.474 -0.235 -1.868
H13 1.778 0.455 -0.917
H14 -1.775 0.429 -0.940
H15 -0.784 1.866 -0.891
H16 -1.386 2.191 1.537
H17 -2.431 0.767 1.446

Bonds of each atom but hydrogen, with their lengths:
N1: C2 1.352, H10 1.006, H11 1.004
C2: N1 1.352, O3 1.214, C4 1.525
O3: C2 1.214
C4: C2 1.525, C5 1.514, H12 1.087, H13 1.095
C5: C4 1.514, O6 1.216, C7 1.504
O6: C5 1.216
C7: C5 1.504, C8 1.509, H14 1.092, H15 1.093
C8: C7 1.509, F9 1.386, H16 1.088, H17 1.087
F9: C8 1.386

Double bonds: C2=O3, C5=O6

SMILES: NC(=O)CC(=O)CCF

---

atom x y z
C1 -0.371 0.854 4.571
C2 0.328 0.938 3.436
C3 -0.189 0.472 2.154
O4 -1.416 -0.030 2.177
C5 0.553 0.549 1.009
C6 0.042 0.070 -0.251
O7 -1.101 -0.411 -0.340
C8 0.957 0.152 -1.448
C9 0.312 0.045 -2.828
C10 -0.167 -1.344 -3.239
O11 -1.463 -1.667 -2.789
H12 -1.365 0.432 4.576
H13 0.044 1.205 5.504
H14 1.325 1.357 3.419
H15 -1.618 -0.299 1.248
H16 1.544 0.971 1.058
H17 1.515 1.087 -1.364
H18 1.699 -0.645 -1.320
H19 -0.522 0.743 -2.914
H20 1.068 0.362 -3.549
H21 0.563 -2.093 -2.902
H22 -0.205 -1.398 -4.326
H23 -1.533 -1.352 -1.879

Bonds of each atom but hydrogen, with their lengths:
C1: C2 1.336, H12 1.080, H13 1.080
C2: C1 1.336, C3 1.459, H14 1.082
C3: C2 1.459, O4 1.326, C5 1.367
O4: C3 1.326, H15 0.988
C5: C3 1.367, C6 1.442, H16 1.078
C6: C5 1.442, O7 1.243, C8 1.509
O7: C6 1.243
C8: C6 1.509, C9 1.527, H17 1.092, H18 1.096
C9: C8 1.527, C10 1.526, H19 1.091, H20 1.092
C10: C9 1.526, O11 1.409, H21 1.099, H22 1.089
O11: C10 1.409, H23 0.966

Double bonds: C1=C2, C3=C5, C6=O7

SMILES: C=C/C(O)=C/C(=O)CCCO